## Geometry, calculated (gas phase, Å, at the energy minimum)

25
C9H12N2O2
H 2.451 -3.211 -3.061
O -2.348 2.128 3.216
H 0.405 1.144 -1.609
H -1.452 -0.584 2.690
H 0.132 2.900 1.427
C 1.673 -1.573 -1.960
H 1.270 -2.242 -3.932
H 1.726 -0.149 0.132
H -0.390 3.650 2.902
C 1.505 -2.685 -2.966
C 0.018 -0.838 1.214
C -1.039 1.432 -0.107
N 0.706 -1.493 -1.004
H 0.432 -1.723 1.680
N -0.548 2.997 2.157
C -1.644 1.029 1.202
H -0.121 -2.056 -1.097
C 0.004 0.812 -0.659
O 2.612 -0.798 -1.999
H 0.721 -3.389 -2.695
C 0.676 -0.387 -0.053
C -1.562 2.109 2.290
H -1.488 2.278 -0.614
H -2.717 0.864 1.080
C -1.023 -0.217 1.766

Structure: CC(=O)N[C@@H]1C=C[C@@H](C(N)=O)C=C1

24
C10H8F3NO2
H -1.923 -4.754 -0.522
C -1.279 -0.421 0.172
C -2.096 -1.516 -0.054
C 0.665 -1.788 -0.192
H 1.741 -1.876 -0.241
H -3.284 -3.806 -0.268
F 3.115 4.257 -0.330
C 1.928 3.698 -0.444
C 1.021 0.599 0.345
F 1.938 2.873 -1.491
C 0.402 1.952 0.691
C -1.538 -2.764 -0.349
H -1.740 0.529 0.402
H -0.135 1.877 1.637
C -0.143 -2.884 -0.417
H 0.297 -3.845 -0.649
O 1.990 3.288 1.894
F 1.028 4.661 -0.704
O 2.229 0.491 0.285
H -3.172 -1.410 -0.005
N -2.347 -3.849 -0.627
C 0.111 -0.538 0.106
C 1.493 2.976 0.848
H -0.300 2.250 -0.089

Structure: Nc1ccc(C(=O)CC(=O)C(F)(F)F)cc1

27
C13H11NO2
C -0.733 1.573 -2.131
N -1.945 1.178 -2.310
O 2.510 1.550 -0.370
H -4.571 0.174 -2.422
H -2.582 -1.916 0.796
C 2.387 -1.744 1.226
C 2.032 -0.036 2.887
O -1.979 -0.450 -0.531
H 2.082 -2.138 3.314
C 2.491 -0.771 0.239
H 2.034 1.995 2.145
H 1.857 0.250 3.914
H -4.980 -1.748 -0.494
H 1.704 2.523 -1.929
H 2.488 -2.787 0.961
H 2.668 -1.032 -0.795
C -3.875 -0.195 -1.691
C 2.360 0.563 0.595
C 1.459 1.769 -1.193
C 2.158 -1.379 2.549
C -2.585 0.232 -1.561
C 0.255 1.175 -1.147
H 0.025 0.429 -0.406
H -0.399 2.333 -2.835
C -4.083 -1.190 -0.692
C 2.130 0.946 1.906
C -2.908 -1.303 -0.024

Structure: C(/C=C/Oc1ccccc1)=N/c1ccco1